Geometry and vibrations (calculated, gas phase, Å, at the energy minimum)

CN[C@@H]1C[C@@H]2CCSC[C@@]2(OCc2ncn[nH]2)C1, C12H20N4OS:

38
C12H20N4OS
N 3.3924 -2.5059 -0.3150
H 1.9010 1.9373 -0.7585
H -0.2353 -0.1241 3.4950
H -1.2013 0.9232 -3.9358
H 1.5792 -1.2407 1.2645
S 0.7450 1.4688 -2.7552
C 0.8382 1.9287 -1.0053
N 3.2320 -2.3176 -2.5673
H -1.7846 1.9587 -0.4418
C 0.0588 0.9694 -0.1140
H 2.3486 0.1835 0.5486
H -1.2765 -0.6190 -1.9703
C -1.2491 0.6341 1.9211
C -1.9696 -1.1552 3.3841
H -2.5489 -1.6740 2.6225
H -2.7570 0.3360 -2.0675
H 0.8906 1.1241 1.9165
C -2.0309 0.1465 0.6810
C 3.8043 -2.9243 -1.5436
C -1.4258 0.9225 -0.4857
H 4.5365 -3.6992 -1.6863
C -1.0506 1.3044 -2.9269
H -1.6071 -1.8984 4.0904
H -3.1053 0.3019 0.7697
H -1.4949 2.3005 -2.8765
H 1.8062 -0.8104 -2.4563
H -0.1523 2.4500 1.4203
H 0.4583 2.9431 -0.8733
H -1.8720 1.3404 2.4894
C -0.0139 1.3696 1.3602
C 1.7520 -0.7067 0.3295
N -0.8364 -0.4830 2.7632
H -1.8412 -0.9184 0.5441
C 2.5084 -1.5731 -0.6173
C -1.6810 0.3895 -1.8832
H -2.6444 -0.4674 3.9112
O 0.5245 -0.3651 -0.2845
N 2.4022 -1.4495 -1.9469

Vibrational wavenumbers, cm⁻¹: 34, 52, 64, 80, 115, 125, 145, 156, 184, 231, 241, 257, 274, 283, 294, 322, 358, 420, 432, 460, 468, 489, 557, 612, 653, 671, 690, 700, 740, 758, 762, 784, 804, 836, 847, 862, 901, 902, 938, 981, 994, 1003, 1023, 1036, 1046, 1054, 1069, 1090, 1106, 1113, 1118, 1122, 1140, 1150, 1160, 1172, 1206, 1211, 1224, 1235, 1247, 1254, 1284, 1295, 1298, 1308, 1321, 1327, 1329, 1347, 1351, 1373, 1380, 1393, 1411, 1454, 1459, 1462, 1473, 1478, 1484, 1488, 1494, 1504, 1511, 1524, 1526, 1602, 2942, 2967, 2996, 3022, 3034, 3040, 3044, 3056, 3059, 3086, 3087, 3096, 3097, 3106, 3110, 3114, 3131, 3271, 3507, 3540
Zero-point energy: 857.9 kJ/mol
Entropy at 298.15 K (vibrations below 60 cm^-1 counted as 60): 542.4 J/(mol K)
Rotational constants (GHz): 0.486, 0.317, 0.221

CN[C@@H]1C[C@@H]2CCSC[C@]2(OCc2ncn[nH]2)C1, C12H20N4OS:

38
C12H20N4OS
C 1.3558 0.0924 2.2444
H -0.8285 -1.2246 0.6570
H 0.3830 -0.8971 -3.1247
H -0.1973 -3.0863 -1.2819
N -4.0102 0.9647 -0.6953
C -0.3374 -2.5566 -2.2231
H 0.7284 -0.4929 2.9175
C -1.5337 0.8670 1.9697
C -0.1537 -0.3450 -1.2578
N 0.4140 -1.3081 -2.1998
C 1.4634 1.1097 -0.1202
C 0.5705 1.0141 -1.3628
C 2.8157 0.4433 -0.3834
H -1.7997 1.6264 2.7061
C 0.0687 -0.8147 0.1941
C -4.4226 -0.0199 0.0807
H 3.8500 1.2210 1.3590
H 3.3566 1.0649 -1.1021
H -0.1514 1.8294 -1.3745
H -1.3287 -0.0584 2.5064
N -3.6417 -0.2682 1.1694
H 1.1542 1.0776 -2.2826
C -2.6873 0.6346 1.0506
S 2.8734 -0.8548 2.0396
H 2.6592 -0.5267 -0.8582
O -0.4169 1.3576 1.2533
H -1.4155 -2.4079 -2.3684
H 1.5846 1.0400 2.7356
C 3.6618 0.2652 0.8648
H -2.3142 2.1037 -0.4201
H 4.6241 -0.1835 0.6231
C 0.6194 0.3964 0.9426
H -5.3108 -0.5817 -0.1478
H 1.6225 2.1436 0.1954
N -2.8978 1.3775 -0.0457
H -1.2285 -0.2164 -1.4437
H 0.0394 -3.1918 -3.0216
H 0.8314 -1.5945 0.2044

Vibrational wavenumbers, cm⁻¹: 15, 38, 58, 67, 114, 118, 146, 152, 194, 225, 241, 269, 287, 299, 320, 329, 357, 392, 421, 462, 473, 531, 538, 585, 608, 686, 693, 698, 735, 758, 774, 782, 810, 822, 850, 854, 872, 905, 947, 965, 976, 998, 1012, 1025, 1040, 1047, 1050, 1070, 1087, 1106, 1116, 1128, 1136, 1146, 1163, 1181, 1203, 1214, 1223, 1235, 1257, 1274, 1284, 1289, 1300, 1308, 1314, 1316, 1324, 1336, 1360, 1370, 1378, 1399, 1401, 1447, 1459, 1465, 1472, 1476, 1485, 1494, 1497, 1503, 1507, 1516, 1526, 1595, 2968, 2973, 3027, 3034, 3040, 3046, 3054, 3055, 3061, 3082, 3087, 3098, 3101, 3108, 3108, 3113, 3127, 3273, 3510, 3670
Zero-point energy: 857.9 kJ/mol
Entropy at 298.15 K (vibrations below 60 cm^-1 counted as 60): 543.4 J/(mol K)
Rotational constants (GHz): 0.627, 0.276, 0.233

CN[C@@H]1C[C@H]2CCSC[C@@]2(OCc2ncn[nH]2)C1, C12H20N4OS:

38
C12H20N4OS
H 1.7435 -0.7056 2.3692
O -1.4083 -0.3518 -0.1390
S -0.5216 2.7396 -2.6047
H 3.8033 -0.6551 1.0603
H 0.9235 3.1016 -0.1038
C -0.1515 3.1516 0.0860
C 2.9716 -1.3469 0.8903
C 0.2010 1.1328 1.5474
H 0.9930 -0.6747 -1.0615
H 1.3991 1.0104 -1.3527
H -1.5694 -5.6718 0.8409
C -0.6844 1.7730 0.4777
C 1.3587 0.4780 0.7714
H 2.9094 -1.5428 -0.1790
H 0.3616 -2.1009 1.0370
H -2.5414 -1.5506 -1.3936
H -0.2930 3.8191 0.9399
H -0.3553 0.3548 2.0696
H -1.0745 0.4655 -2.7568
N -0.3164 -2.8189 0.7464
C -1.5391 -1.4944 -0.9688
C -1.2236 1.2063 -1.9712
H 2.2416 1.1290 0.7877
N 1.6941 -0.8202 1.3633
C 0.8586 0.3402 -0.6852
C -1.2994 -4.6493 0.6438
C -0.8348 3.7392 -1.1362
N -0.3032 -4.0607 1.2818
C -0.6210 0.7347 -0.6510
H 3.1831 -2.2889 1.3912
C -1.2963 -2.7224 -0.1605
H -2.2989 1.3333 -1.8296
H -0.4535 4.7340 -1.3610
N -1.9510 -3.8673 -0.2579
H -1.7211 1.8676 0.8073
H -1.9133 3.8180 -0.9836
H 0.5541 1.8589 2.2805
H -0.8250 -1.4653 -1.7957

Vibrational wavenumbers, cm⁻¹: 42, 61, 80, 106, 117, 128, 164, 172, 187, 213, 241, 278, 286, 290, 302, 315, 365, 387, 419, 461, 482, 494, 555, 618, 674, 684, 693, 703, 759, 779, 810, 819, 838, 849, 864, 887, 897, 952, 965, 976, 981, 987, 1020, 1028, 1036, 1048, 1065, 1070, 1090, 1109, 1121, 1138, 1140, 1144, 1176, 1180, 1202, 1209, 1226, 1239, 1259, 1265, 1286, 1298, 1302, 1306, 1316, 1323, 1332, 1359, 1376, 1381, 1384, 1397, 1399, 1462, 1466, 1472, 1474, 1477, 1480, 1491, 1494, 1505, 1510, 1524, 1524, 1628, 2975, 2999, 3025, 3031, 3036, 3041, 3052, 3058, 3062, 3076, 3089, 3091, 3103, 3108, 3109, 3110, 3132, 3197, 3269, 3502
Zero-point energy: 859.4 kJ/mol
Entropy at 298.15 K (vibrations below 60 cm^-1 counted as 60): 534.5 J/(mol K)
Rotational constants (GHz): 0.683, 0.254, 0.211

CN[C@@H]1C[C@H]2CN[C@@H]2[C@@H]1CN[C@@H]1Cc2c[nH]nc2C1, C14H23N5:

42
C14H23N5
H 3.6467 -2.0196 -0.7896
H 4.0104 1.3246 -0.0662
H 3.8438 1.7904 -1.7705
N 2.3691 -0.5505 0.0935
H -3.1741 -0.2482 -0.3975
H -4.1941 -4.4686 2.3047
C 1.2038 2.3257 -1.5463
C -3.2132 -2.6483 1.4080
C -1.8377 -2.6349 0.8239
H 1.9543 4.7720 0.0657
N -5.2330 -2.6154 2.2149
H 1.8372 2.3529 0.4562
H 1.6560 2.4561 -2.5405
C 2.3423 0.3068 -1.0820
C 3.5381 -1.4127 0.1204
H -1.8299 -3.0504 -0.1882
H -6.1001 -2.8488 2.6602
N -5.0395 -1.3442 1.7958
C 0.8730 0.8538 -1.3664
H 2.4588 4.4913 -1.6325
H -1.0917 -0.8299 1.7249
C -1.5323 -1.1152 0.7660
H -1.0016 1.2731 -0.4315
C 1.9234 4.0804 -0.7719
H -0.9362 -1.0545 -1.1643
C -3.8098 -1.3825 1.3068
H 4.4445 -0.8172 0.2275
H 3.4776 -2.0806 0.9778
C -4.1659 -3.4356 2.0068
H 1.5266 -1.1166 0.0913
C 2.2631 2.5929 -0.5197
C 3.2983 1.5471 -0.8576
H 2.6799 -0.2450 -1.9714
H 0.2631 0.8292 0.7088
C -2.9086 -0.3874 0.6551
N 0.5406 3.5939 -1.1323
H -1.0836 -3.1657 1.4017
C -0.1526 0.5976 -0.2722
H 0.1145 4.1046 -1.8967
N -0.5511 -0.8105 -0.2575
H 0.4984 0.3994 -2.2880
H -2.9085 0.5904 1.1323

Vibrational wavenumbers, cm⁻¹: 26, 34, 46, 58, 86, 130, 150, 178, 205, 219, 238, 253, 264, 272, 321, 345, 366, 398, 453, 462, 483, 486, 507, 574, 618, 644, 682, 692, 715, 724, 779, 792, 803, 809, 836, 855, 864, 869, 912, 917, 953, 965, 971, 975, 1003, 1021, 1031, 1049, 1054, 1064, 1086, 1098, 1105, 1124, 1134, 1145, 1155, 1160, 1168, 1173, 1186, 1192, 1194, 1203, 1235, 1239, 1252, 1257, 1268, 1269, 1288, 1302, 1326, 1330, 1340, 1342, 1350, 1355, 1365, 1380, 1410, 1418, 1440, 1440, 1460, 1476, 1485, 1491, 1493, 1498, 1500, 1510, 1513, 1514, 1519, 1541, 1631, 2942, 2951, 2956, 2994, 3020, 3022, 3022, 3029, 3042, 3052, 3065, 3070, 3088, 3103, 3111, 3116, 3121, 3123, 3265, 3471, 3483, 3504, 3688
Zero-point energy: 979.5 kJ/mol
Entropy at 298.15 K (vibrations below 60 cm^-1 counted as 60): 551.4 J/(mol K)
Rotational constants (GHz): 0.790, 0.162, 0.140